Conformers of CC(=O)NCC[C@H](Br)P(C)C (computed, gas phase, atoms numbered as in the SMILES, hydrogens last, ±0.004 eV)

| conformer | shape | ΔE (eV) |
| --- | --- | --- |
| 1 | C1-C2-N4-C5 174°; C2-N4-C5-C6 -77°; N4-C5-C6-C7 -79°; C5-C6-C7-Br8 -174°; C6-C7-P9-C10 69° | 0.000 |
| 2 | C1-C2-N4-C5 180°; C2-N4-C5-C6 -76°; N4-C5-C6-C7 172°; C5-C6-C7-Br8 68°; C6-C7-P9-C10 -61° | 0.012 |
| 3 | C1-C2-N4-C5 -179°; C2-N4-C5-C6 77°; N4-C5-C6-C7 -175°; C5-C6-C7-Br8 -63°; C6-C7-P9-C10 72° | 0.017 |
| 4 | C1-C2-N4-C5 -178°; C2-N4-C5-C6 77°; N4-C5-C6-C7 50°; C5-C6-C7-Br8 178°; C6-C7-P9-C10 172° | 0.019 |
| 5 | C1-C2-N4-C5 -172°; C2-N4-C5-C6 77°; N4-C5-C6-C7 89°; C5-C6-C7-Br8 -59°; C6-C7-P9-C10 176° | 0.044 |